Reaction thermochemistry (calculated, gas phase, 298.15 K, from a machine-learned potential, ±3 kJ/mol)

reaction: reaction enthalpy (kJ/mol)
- COC(=O)CSCCN + hydrogen peroxide, OO ⇌ COC(=O)CS(=O)CCN + water, O: -215